Tautomeric equilibria, calculated (gas phase, 298.15 K, from a machine-learned potential, ±3 kJ/mol)

| tautomer A | tautomer B | ΔH (A to B) (kJ/mol) | ΔG (A to B) (kJ/mol) |
| --- | --- | --- | --- |
| OC=C1N=c2ccc(Cc3ccccc3)cc2=N1 | O=Cc1nc2ccc(Cc3ccccc3)cc2[nH]1 | -97.5 | -98.9 |
| O=CC1N=c2ccc(Cc3ccccc3)cc2=N1 | O=Cc1nc2ccc(Cc3ccccc3)cc2[nH]1 | -144.5 | -142.7 |
| O=Cc1nc2cc(Cc3ccccc3)ccc2[nH]1 | O=Cc1nc2ccc(Cc3ccccc3)cc2[nH]1 | -1.0 | -1.5 |